Molecules in contact, computed (isolated molecules, best geometry found, against the relaxed molecules far apart, machine-learned potential, ±0.004 eV):

pair                       interaction energy (eV)  closest contact
CN with CSSC               -0.167                   H···H 2.51 Å
C=C with Oc1ccccn1         -0.170                   C···H 2.40 Å
FC(F)[C@@H]1CN1 with O     -0.329                   N···H 1.96 Å
C/C=C/C(F)F with CNC(C)=O  -0.275                   H···O 2.38 Å
[SiH3]C1CCC1 with CBr      -0.115                   H···H 2.52 Å
CC#CC(C)=N with Br         -0.368                   N···H 1.69 Å